## Bond lengths and angles of N#C[C@H]1CO[C@@H](C=O)C1, computed (isolated molecules, atoms numbered as in the SMILES, hydrogens last)

| bond | length (Å) |
| --- | --- |
| N1#C2 | 1.156 |
| C2-C3 | 1.465 |
| C3-C4 | 1.529 |
| C4-O5 | 1.418 |
| O5-C6 | 1.425 |
| C6-C7 | 1.518 |
| C7=O8 | 1.204 |
| C6-C9 | 1.533 |
| C9-C3 | 1.535 |

| angle | value (degrees) |
| --- | --- |
| N1-C2-C3 | 178.6 |
| C2-C3-C4 | 110.7 |
| C2-C3-C9 | 111.4 |
| C4-C3-C9 | 100.5 |
| C3-C4-O5 | 104.9 |
| C4-O5-C6 | 109.3 |
| O5-C6-C7 | 108.6 |
| O5-C6-C9 | 107.2 |
| C7-C6-C9 | 112.8 |
| C6-C7-O8 | 122.3 |
| C6-C9-C3 | 102.3 |